## Conformers, computed (isolated molecules, atoms numbered as in the SMILES, hydrogens last, ±0.4 kJ/mol)

### N#Cc1ccc(C(=O)[C@@H]2CO2)cc1

{"conformer": "1", "shape": "C5-C6-C7-O8 172°; C6-C7-C9-C10 137°", "energy_above_the_lowest_kj_per_mol": 0.0}
{"conformer": "2", "shape": "C5-C6-C7-O8 -162°; C6-C7-C9-C10 -126°", "energy_above_the_lowest_kj_per_mol": 0.6}

### CC(=O)N[C@@H](C)[C@H]1C[C@@H]1C(=O)NC(=O)O

{"conformer": "1", "shape": "C1-C2-N4-C5 -180°; C2-N4-C5-C6 -63°; N4-C5-C7-C8 -160°; C8-C9-C10-O11 4°; C9-C10-N12-C13 175°; hydrogen bond N12-H···O3 2.04 Å; hydrogen bond O15-H···O11 1.68 Å", "energy_above_the_lowest_kj_per_mol": 0.0}
{"conformer": "2", "shape": "C1-C2-N4-C5 -179°; C2-N4-C5-C6 80°; N4-C5-C7-C8 80°; C8-C9-C10-O11 -33°; C9-C10-N12-C13 179°; hydrogen bond O15-H···O11 1.68 Å", "energy_above_the_lowest_kj_per_mol": 6.8}
{"conformer": "3", "shape": "C1-C2-N4-C5 12°; C2-N4-C5-C6 87°; N4-C5-C7-C8 80°; C8-C9-C10-O11 -34°; C9-C10-N12-C13 -180°; hydrogen bond O15-H···O11 1.69 Å", "energy_above_the_lowest_kj_per_mol": 22.5}
{"conformer": "4", "shape": "C1-C2-N4-C5 11°; C2-N4-C5-C6 90°; N4-C5-C7-C8 -144°; C8-C9-C10-O11 -4°; C9-C10-N12-C13 15°; hydrogen bond N4-H···O14 2.14 Å", "energy_above_the_lowest_kj_per_mol": 26.9}
{"conformer": "5", "shape": "C1-C2-N4-C5 12°; C2-N4-C5-C6 86°; N4-C5-C7-C8 84°; C8-C9-C10-O11 -16°; C9-C10-N12-C13 11°", "energy_above_the_lowest_kj_per_mol": 31.5}

### CSC1(S(=O)(=O)NCSc2ncon2)CCC1

{"conformer": "1", "shape": "C1-S2-C3-S4 80°; S2-C3-S4-O5 -54°; C3-S4-N7-C8 -93°; S4-N7-C8-S9 123°; N7-C8-S9-C10 69°", "energy_above_the_lowest_kj_per_mol": 0.0}
{"conformer": "2", "shape": "C1-S2-C3-S4 76°; S2-C3-S4-O5 -46°; C3-S4-N7-C8 -76°; S4-N7-C8-S9 104°; N7-C8-S9-C10 73°", "energy_above_the_lowest_kj_per_mol": 0.4}
{"conformer": "3", "shape": "C1-S2-C3-S4 75°; S2-C3-S4-O5 67°; C3-S4-N7-C8 -107°; S4-N7-C8-S9 121°; N7-C8-S9-C10 65°", "energy_above_the_lowest_kj_per_mol": 8.4}
{"conformer": "4", "shape": "C1-S2-C3-S4 77°; S2-C3-S4-O5 -49°; C3-S4-N7-C8 -96°; S4-N7-C8-S9 -176°; N7-C8-S9-C10 -72°", "energy_above_the_lowest_kj_per_mol": 11.4}
{"conformer": "5", "shape": "C1-S2-C3-S4 -74°; S2-C3-S4-O5 -65°; C3-S4-N7-C8 113°; S4-N7-C8-S9 177°; N7-C8-S9-C10 69°", "energy_above_the_lowest_kj_per_mol": 18.8}

### c1nncc(OC[C@@H]2OCC[C@H]2NCc2nc3cnncc3s2)n1

{"conformer": "1", "shape": "C4-C5-O6-C7 175°; C5-O6-C7-C8 70°; O6-C7-C8-O9 159°; C11-C12-N13-C14 -85°; C12-N13-C14-C15 -64°", "energy_above_the_lowest_kj_per_mol": 0.0}
{"conformer": "2", "shape": "C4-C5-O6-C7 -179°; C5-O6-C7-C8 -177°; O6-C7-C8-O9 -171°; C11-C12-N13-C14 -172°; C12-N13-C14-C15 68°", "energy_above_the_lowest_kj_per_mol": 1.4}
{"conformer": "3", "shape": "C4-C5-O6-C7 -175°; C5-O6-C7-C8 173°; O6-C7-C8-O9 72°; C11-C12-N13-C14 178°; C12-N13-C14-C15 64°", "energy_above_the_lowest_kj_per_mol": 3.9}
{"conformer": "4", "shape": "C4-C5-O6-C7 179°; C5-O6-C7-C8 -169°; O6-C7-C8-O9 179°; C11-C12-N13-C14 -71°; C12-N13-C14-C15 -56°", "energy_above_the_lowest_kj_per_mol": 4.8}
{"conformer": "5", "shape": "C4-C5-O6-C7 171°; C5-O6-C7-C8 -101°; O6-C7-C8-O9 60°; C11-C12-N13-C14 -73°; C12-N13-C14-C15 71°", "energy_above_the_lowest_kj_per_mol": 11.4}